Calculated proton affinities (isolated molecules, 298.15 K, machine-learned potential, ±2 kJ/mol):

**O=C(O)NC1CCC1**

ion formed         atom  proton affinity (kJ/mol)
OC(=[OH+])NC1CCC1  O     855.7

**COCC(=NCC(C)C)OC**

ion formed            atom  proton affinity (kJ/mol)
COCC(=[NH+]CC(C)C)OC  N     990.9
COCC(=NCC(C)C)[OH+]C  O     830.0

**CC(C)(C)C(=O)CCC=O**

ion formed              atom  proton affinity (kJ/mol)
CC(C)(C)C(=[OH+])CCC=O  O     880.1